A distorted molecule, computed positions (Å), relaxed positions (Å), forces (kJ/mol/Å, ±0.9) and work on the way back, half of force times distance (kJ/mol). Atoms in the order of the SMILES, hydrogens last

C=C(C)CC(=O)C(=O)Cc1ccc(Cl)cc1:

29
positions, relaxed positions, forces, work
C 0.163 -2.825 1.236 0.248 -2.888 1.218 480.5 -375.0 -10.5 32.3
C -0.383 -2.264 0.221 -0.383 -2.264 0.221 -189.3 172.7 -177.8 0.0
C -1.560 -1.364 0.452 -1.560 -1.364 0.452 -23.2 21.0 -27.9 0.0
C 0.095 -2.432 -1.206 0.095 -2.432 -1.206 7.0 -10.3 13.1 0.0
C 0.905 -1.228 -1.616 0.905 -1.228 -1.616 0.7 4.5 3.2 0.0
O 2.112 -1.178 -1.548 2.112 -1.178 -1.548 0.4 -1.4 -0.4 0.0
C 0.146 -0.006 -2.163 0.146 -0.006 -2.163 -4.4 -1.9 -2.5 0.0
O -0.908 -0.163 -2.736 -0.908 -0.163 -2.736 4.3 0.6 1.0 0.0
C 0.786 1.340 -1.915 0.786 1.340 -1.915 -0.5 1.2 -1.5 0.0
C 0.490 1.711 -0.481 0.490 1.711 -0.481 4.0 -1.4 2.7 0.0
C -0.652 2.449 -0.174 -0.652 2.449 -0.174 -1.7 0.8 0.9 0.0
C -0.989 2.726 1.145 -0.989 2.726 1.145 -0.4 -0.1 -0.1 0.0
C -0.177 2.246 2.164 -0.177 2.246 2.164 -0.3 0.5 -0.6 0.0
Cl -0.596 2.574 3.811 -0.596 2.574 3.811 -0.1 0.0 0.4 0.0
C 0.965 1.509 1.884 0.965 1.509 1.884 -0.1 0.0 1.5 0.0
C 1.294 1.245 0.560 1.294 1.245 0.560 -1.6 1.3 -3.3 0.0
H -0.078 -2.770 2.242 -0.078 -2.770 2.242 -80.6 42.7 148.7 0.0
H 1.098 -3.530 1.032 1.098 -3.530 1.032 -189.6 142.2 49.0 0.0
H -1.850 -1.369 1.500 -1.850 -1.369 1.500 1.3 -0.3 -1.7 0.0
H -1.338 -0.334 0.170 -1.338 -0.334 0.170 -3.0 2.9 0.1 0.0
H -2.411 -1.682 -0.151 -2.411 -1.682 -0.151 -4.1 3.0 -0.6 0.0
H 0.744 -3.301 -1.286 0.744 -3.301 -1.286 0.5 -1.3 1.3 0.0
H -0.756 -2.532 -1.880 -0.756 -2.532 -1.880 -0.7 0.0 4.8 0.0
H 1.859 1.264 -2.077 1.859 1.264 -2.077 0.5 -0.3 0.0 0.0
H 0.349 2.058 -2.604 0.349 2.058 -2.604 0.1 -1.1 0.6 0.0
H -1.288 2.808 -0.973 -1.288 2.808 -0.973 -0.2 -0.2 0.3 0.0
H -1.871 3.301 1.385 -1.871 3.301 1.385 0.7 -0.6 -0.2 0.0
H 1.585 1.147 2.690 1.585 1.147 2.690 -0.1 0.1 0.2 0.0
H 2.178 0.663 0.336 2.178 0.663 0.336 0.0 0.3 -0.5 0.0

Sum of the work: 32.3 kJ/mol. Energy above the relaxed shape: 34.3 kJ/mol